## Effects of one substituent (computed, isolated molecules, 298.15 K, from a machine-learned potential, ±0.6 kcal/mol)

### Bond dissociation enthalpy

substituent: molecule; product; bond dissociation enthalpy (kcal/mol)
vinyl: C=CCOC(=O)c1cccc([N+](=O)[O-])c1; C=C[CH]OC(=O)c1cccc([N+](=O)[O-])c1 + [H]; 83.5
formyl: O=CCOC(=O)c1cccc([N+](=O)[O-])c1; O=C[CH]OC(=O)c1cccc([N+](=O)[O-])c1 + [H]; 89.1
cyano: N#CCOC(=O)c1cccc([N+](=O)[O-])c1; N#C[CH]OC(=O)c1cccc([N+](=O)[O-])c1 + [H]; 90.8
carboxy: O=C(O)COC(=O)c1cccc([N+](=O)[O-])c1; O=C(O)[CH]OC(=O)c1cccc([N+](=O)[O-])c1 + [H]; 93.0
mercapto: O=C(OCS)c1cccc([N+](=O)[O-])c1; O=C(O[CH]S)c1cccc([N+](=O)[O-])c1 + [H]; 96.7
methoxy: COCOC(=O)c1cccc([N+](=O)[O-])c1; CO[CH]OC(=O)c1cccc([N+](=O)[O-])c1 + [H]; 98.0
amino: NCOC(=O)c1cccc([N+](=O)[O-])c1; N[CH]OC(=O)c1cccc([N+](=O)[O-])c1 + [H]; 98.2
ethyl: CCCOC(=O)c1cccc([N+](=O)[O-])c1; CC[CH]OC(=O)c1cccc([N+](=O)[O-])c1 + [H]; 98.3
tert-butyl: CC(C)(C)COC(=O)c1cccc([N+](=O)[O-])c1; CC(C)(C)[CH]OC(=O)c1cccc([N+](=O)[O-])c1 + [H]; 98.8
hydroxymethyl: O=C(OCCO)c1cccc([N+](=O)[O-])c1; O=C(O[CH]CO)c1cccc([N+](=O)[O-])c1 + [H]; 99.8
trifluoromethyl: O=C(OCC(F)(F)F)c1cccc([N+](=O)[O-])c1; O=C(O[CH]C(F)(F)F)c1cccc([N+](=O)[O-])c1 + [H]; 100.2
acetoxy: CC(=O)OCOC(=O)c1cccc([N+](=O)[O-])c1; CC(=O)O[CH]OC(=O)c1cccc([N+](=O)[O-])c1 + [H]; 100.6

### Deprotonation enthalpy

substituent: molecule; product; deprotonation enthalpy (kcal/mol)
nitro: CC(C)CC(N)C[N+](=O)[O-]; CC(C)CC([NH-])C[N+](=O)[O-]; 376.7
chloro: CC(C)CC(N)CCl; CC(C)CC([NH-])CCl; 381.4
formyl: CC(C)CC(N)CC=O; CC(C)CC([NH-])CC=O; 382.4
trifluoromethyl: CC(C)CC(N)CC(F)(F)F; CC(C)CC([NH-])CC(F)(F)F; 384.2
amino: CC(C)CC(N)CN; CC(C)CC([NH-])CN; 386.7
ethynyl: C#CCC(N)CC(C)C; C#CCC([NH-])CC(C)C; 386.7
benzyl: CC(C)CC(N)CCc1ccccc1; CC(C)CC([NH-])CCc1ccccc1; 387.1
methylthio: CSCC(N)CC(C)C; CSCC([NH-])CC(C)C; 387.6
tert-butyl: CC(C)CC(N)CC(C)(C)C; CC(C)CC([NH-])CC(C)(C)C; 387.6
ethyl: CCCC(N)CC(C)C; CCCC([NH-])CC(C)C; 390.2
vinyl: C=CCC(N)CC(C)C; C=CCC([NH-])CC(C)C; 390.5
dimethylamino: CC(C)CC(N)CN(C)C; CC(C)CC([NH-])CN(C)C; 391.8

nitro: CC(=O)CC(=O)C[N+](=O)[O-]; CC(=O)[CH-]C(=O)C[N+](=O)[O-]; 325.7
methylsulfonyl: CC(=O)CC(=O)CS(C)(=O)=O; CC(=O)[CH-]C(=O)CS(C)(=O)=O; 327.7
acetamido: CC(=O)CC(=O)CNC(C)=O; CC(=O)[CH-]C(=O)CNC(C)=O; 330.8
carbamoyl: CC(=O)CC(=O)CC(N)=O; CC(=O)[CH-]C(=O)CC(N)=O; 331.1
hydroxymethyl: CC(=O)CC(=O)CCO; CC(=O)[CH-]C(=O)CCO; 333.6
chloro: CC(=O)CC(=O)CCl; CC(=O)[CH-]C(=O)CCl; 334.1
dimethylphosphino: CC(=O)CC(=O)CP(C)C; CC(=O)[CH-]C(=O)CP(C)C; 336.9
methoxycarbonyl: COC(=O)CC(=O)CC(C)=O; COC(=O)CC(=O)[CH-]C(C)=O; 336.9
ethynyl: C#CCC(=O)CC(C)=O; C#CCC(=O)[CH-]C(C)=O; 337.2
methylthio: CSCC(=O)CC(C)=O; CSCC(=O)[CH-]C(C)=O; 337.8
aminomethyl: CC(=O)CC(=O)CCN; CC(=O)[CH-]C(=O)CCN; 338.9
dimethylamino: CC(=O)CC(=O)CN(C)C; CC(=O)[CH-]C(=O)CN(C)C; 341.3